**Calculated geometry and vibrations (gas phase, Å, at the energy minimum)**

C[P@](CCO)c1ccc[nH]1, C7H12NOP

Vibrational wavenumbers, cm⁻¹: 68, 100, 123, 168, 177, 205, 228, 257, 297, 306, 339, 449, 513, 606, 635, 647, 705, 716, 748, 781, 833, 887, 896, 903, 911, 945, 963, 988, 1048, 1091, 1104, 1138, 1148, 1223, 1248, 1276, 1311, 1323, 1383, 1425, 1428, 1445, 1452, 1471, 1478, 1486, 1519, 1576, 3016, 3030, 3036, 3071, 3113, 3120, 3138, 3244, 3255, 3270, 3599, 3842
Zero-point energy: 5.003 eV
Entropy at 298.15 K (vibrations below 60 cm^-1 counted as 60): 425.4 J/(mol K)
Rotational constants (GHz): 1.685, 0.913, 0.755

22
C[P@](CCO)c1ccc[nH]1
H 1.086 2.052 -1.556
C -0.230 0.421 1.051
C 0.471 -0.159 3.127
H 0.272 -1.345 -2.558
N 0.099 -0.917 1.075
H -0.039 1.232 -2.612
C -0.010 0.907 2.328
C 0.529 -1.271 2.318
H -1.764 -0.860 -1.127
H 2.128 0.029 -2.398
H 0.735 -0.124 4.169
H 0.841 -2.278 2.531
O 0.699 -1.299 -1.701
C -2.136 0.155 -1.003
H -0.195 1.922 2.637
H -2.979 0.143 -0.314
C 0.460 1.160 -1.640
H 1.909 -0.081 -0.654
C 1.381 -0.047 -1.604
H 0.115 -1.499 0.252
H -2.495 0.524 -1.965
P -0.878 1.335 -0.356

C[P@](CCO)c1ccccc1C[C@@H]1CC[C@H](CN)NC1, C16H27N2OP

Vibrational wavenumbers, cm⁻¹: 27, 35, 43, 57, 70, 76, 98, 122, 136, 161, 180, 188, 196, 208, 227, 251, 269, 284, 297, 308, 323, 332, 355, 401, 403, 422, 460, 464, 474, 484, 526, 588, 620, 655, 677, 694, 716, 745, 762, 784, 812, 826, 834, 841, 863, 886, 889, 894, 904, 921, 948, 950, 956, 970, 983, 1004, 1009, 1016, 1053, 1056, 1071, 1087, 1098, 1103, 1123, 1144, 1157, 1168, 1178, 1181, 1184, 1191, 1199, 1222, 1231, 1265, 1283, 1292, 1304, 1305, 1318, 1327, 1337, 1356, 1366, 1377, 1378, 1382, 1386, 1396, 1401, 1430, 1432, 1446, 1468, 1472, 1474, 1480, 1483, 1491, 1500, 1505, 1507, 1508, 1523, 1608, 1637, 1670, 2905, 2939, 2996, 3020, 3023, 3026, 3032, 3034, 3039, 3052, 3071, 3074, 3075, 3081, 3084, 3091, 3104, 3118, 3130, 3169, 3174, 3190, 3204, 3499, 3506, 3585, 3796
Zero-point energy: 11.294 eV
Entropy at 298.15 K (vibrations below 60 cm^-1 counted as 60): 629.1 J/(mol K)
Rotational constants (GHz): 0.508, 0.185, 0.166

47
C[P@](CCO)c1ccccc1C[C@@H]1CC[C@H](CN)NC1
H -1.184 0.907 1.080
H -1.639 2.577 -3.670
C -0.495 -3.217 1.251
H -0.264 4.123 -0.649
C -0.553 -1.344 -0.281
H 2.053 1.498 -1.675
H -2.045 1.705 -1.099
H -0.587 0.087 -1.862
H 2.524 0.024 2.359
C 2.399 -2.127 2.308
H 1.264 0.579 0.501
C 0.188 -2.255 0.495
H -0.926 4.796 -2.888
C 0.543 0.946 -0.236
H -3.032 2.780 -2.865
H -3.691 -2.446 0.462
H 1.736 2.717 -0.429
H -0.175 2.330 1.231
H 2.083 -4.240 -0.800
H -2.263 2.961 0.115
H 1.945 -4.631 0.924
H 1.888 -2.926 2.852
C -2.611 -2.397 0.478
H 0.233 -0.782 2.351
H 0.066 -3.919 1.855
C -0.605 1.632 0.506
O 0.703 -0.568 3.162
H 3.475 -2.311 2.385
C 2.416 -3.966 0.200
H -2.303 4.718 -1.810
C -1.512 2.402 -0.449
C -1.879 -3.293 1.251
H 2.538 -0.741 3.946
N -2.275 3.279 -3.311
N 0.325 2.613 -2.018
C -0.712 3.365 -1.315
H 3.496 -4.100 0.248
C -1.949 -1.438 -0.275
H -2.382 -4.042 1.847
P 2.031 -2.193 0.495
C 0.101 -0.253 -1.088
H -2.520 -0.744 -0.878
H 0.983 -0.645 -1.595
C 1.263 1.979 -1.096
H 0.833 3.241 -2.629
C -1.571 4.105 -2.338
C 2.087 -0.785 2.956

C[P@](CCOc1ccccc1Br)N1CN[C@@H]2CCC[C@]2(CCO)C1, C18H28BrN2O2P

Vibrational wavenumbers, cm⁻¹: 18, 27, 34, 44, 48, 80, 82, 99, 127, 136, 143, 156, 167, 178, 180, 215, 218, 230, 245, 258, 262, 284, 294, 318, 332, 348, 380, 394, 402, 415, 444, 448, 466, 520, 527, 551, 569, 588, 606, 646, 671, 695, 715, 726, 730, 760, 781, 785, 792, 812, 844, 855, 862, 874, 885, 896, 913, 930, 952, 966, 974, 988, 990, 1002, 1009, 1030, 1043, 1049, 1055, 1066, 1074, 1085, 1089, 1109, 1123, 1151, 1155, 1160, 1181, 1199, 1204, 1228, 1234, 1235, 1244, 1247, 1264, 1269, 1276, 1297, 1302, 1306, 1314, 1317, 1326, 1330, 1335, 1336, 1345, 1370, 1378, 1394, 1404, 1409, 1417, 1452, 1462, 1470, 1474, 1476, 1477, 1491, 1494, 1496, 1501, 1510, 1518, 1525, 1527, 1528, 1620, 1636, 2955, 2988, 3004, 3023, 3027, 3030, 3041, 3050, 3055, 3059, 3063, 3070, 3072, 3075, 3081, 3091, 3100, 3108, 3115, 3119, 3121, 3126, 3186, 3199, 3204, 3214, 3532, 3850
Zero-point energy: 12.116 eV
Entropy at 298.15 K (vibrations below 60 cm^-1 counted as 60): 692.9 J/(mol K)
Rotational constants (GHz): 0.340, 0.095, 0.083

52
C[P@](CCOc1ccccc1Br)N1CN[C@@H]2CCC[C@]2(CCO)C1
H 1.251 -2.210 -0.594
H -1.669 3.732 -2.795
H 0.997 -3.801 -1.302
H 3.592 1.731 -0.178
C -0.520 0.861 -2.102
H 1.143 -1.328 5.300
H -1.867 -0.558 0.616
H 2.689 1.830 1.901
H -1.788 4.076 0.083
C -3.059 -1.855 -1.837
H -2.595 0.671 -0.420
C -1.643 0.268 -0.056
H 2.271 1.381 -2.065
P -1.225 -1.723 -1.930
C 0.364 3.208 -2.210
C -1.543 3.318 -0.658
H -1.171 -2.499 0.390
H -3.511 -1.070 -2.445
H -2.460 2.761 -0.849
C -0.812 -2.886 -0.565
C 0.319 1.923 -1.383
H 0.223 2.955 0.505
C -0.985 3.915 -1.967
C -0.453 2.377 -0.126
C 1.121 -1.822 4.340
H -3.445 -1.785 -0.820
C 0.685 -3.138 -0.498
C 1.055 -3.116 1.851
C 0.991 -1.090 3.169
C 1.712 1.337 -1.126
H 0.918 -0.012 3.202
C 1.187 -3.844 3.040
H 0.554 3.006 -3.267
Br 1.320 -5.722 2.964
H -1.333 -3.827 -0.751
H 2.460 3.087 -0.091
H -0.857 4.993 -1.899
N -0.851 -0.231 -1.188
H 1.620 0.281 -0.865
O 1.053 -3.823 0.697
C 2.541 1.996 -0.044
N -0.972 1.296 0.704
H 1.185 3.834 -1.852
H 1.325 -3.803 5.166
H -1.432 1.323 -2.509
H -0.191 0.890 1.205
C 1.222 -3.208 4.271
C 0.956 -1.727 1.932
H -3.357 -2.815 -2.258
O 2.084 1.520 1.225
H 0.041 0.454 -2.946
H 0.860 -1.132 1.035

C[P@](CCS(C)(=O)=O)[C@H]1CCC[C@H](N)C1, C10H22NO2PS

Vibrational wavenumbers, cm⁻¹: 22, 27, 41, 93, 99, 104, 143, 175, 196, 200, 214, 221, 238, 245, 258, 309, 315, 340, 341, 364, 370, 439, 471, 494, 501, 518, 599, 683, 704, 717, 738, 767, 796, 801, 856, 862, 878, 898, 906, 920, 925, 941, 975, 980, 993, 1044, 1053, 1056, 1094, 1100, 1121, 1137, 1141, 1179, 1181, 1212, 1219, 1285, 1290, 1299, 1300, 1310, 1317, 1326, 1346, 1352, 1354, 1374, 1378, 1390, 1416, 1434, 1456, 1464, 1464, 1469, 1474, 1477, 1488, 1495, 1497, 1513, 1655, 2971, 3005, 3016, 3020, 3022, 3025, 3027, 3038, 3060, 3061, 3064, 3068, 3076, 3078, 3097, 3115, 3126, 3130, 3168, 3175, 3491, 3577
Zero-point energy: 8.756 eV
Entropy at 298.15 K (vibrations below 60 cm^-1 counted as 60): 560.4 J/(mol K)
Rotational constants (GHz): 0.944, 0.227, 0.200

37
C[P@](CCS(C)(=O)=O)[C@H]1CCC[C@H](N)C1
H -2.451 -4.408 0.070
H -2.340 -0.054 -1.823
H -1.760 -4.287 1.534
H -0.768 -0.788 -1.550
H -2.532 -2.527 -1.522
C -0.699 -0.346 1.231
H -0.687 0.305 2.112
H -0.775 -2.203 2.367
H 2.366 0.912 -1.561
O 0.888 3.974 -0.733
H 1.435 -1.714 2.901
C 1.608 1.486 -1.029
C -1.583 -2.588 0.408
N -2.306 -3.779 0.850
C -1.520 0.338 0.133
S 1.991 3.209 -1.242
H 0.639 1.322 -1.499
H 2.870 -0.832 2.392
H -2.499 0.586 0.554
C 2.031 3.412 -2.997
C 1.601 1.149 0.457
C -1.363 -1.676 1.610
P 1.088 -0.604 0.763
H 1.059 3.157 -3.410
C -2.397 -1.871 -0.658
H 0.953 1.839 1.002
H 1.500 0.048 3.101
O 3.314 3.442 -0.738
H -2.340 -1.474 2.057
H 2.248 4.464 -3.167
H -0.602 -2.829 -0.024
C -1.730 -0.565 -1.078
H -1.067 1.289 -0.155
H 2.612 1.270 0.849
H -3.391 -1.668 -0.249
H 2.820 2.792 -3.412
C 1.784 -0.784 2.455

C[P@](CCS(C)(=O)=O)[C@H]1CCC[C@@H](N)C1, C10H22NO2PS

Vibrational wavenumbers, cm⁻¹: 19, 31, 41, 78, 108, 116, 147, 150, 170, 199, 201, 232, 243, 259, 281, 298, 306, 331, 349, 364, 369, 410, 456, 482, 499, 518, 532, 686, 708, 728, 758, 771, 793, 814, 847, 865, 867, 885, 904, 924, 943, 953, 978, 979, 992, 1046, 1047, 1074, 1094, 1100, 1116, 1138, 1153, 1180, 1201, 1219, 1225, 1280, 1284, 1297, 1305, 1316, 1322, 1325, 1346, 1351, 1363, 1376, 1381, 1385, 1411, 1428, 1454, 1463, 1464, 1471, 1472, 1483, 1487, 1491, 1494, 1508, 1656, 2936, 2988, 3016, 3020, 3021, 3026, 3026, 3052, 3060, 3064, 3067, 3069, 3073, 3083, 3102, 3111, 3128, 3129, 3166, 3174, 3493, 3579
Zero-point energy: 8.752 eV
Entropy at 298.15 K (vibrations below 60 cm^-1 counted as 60): 563.4 J/(mol K)
Rotational constants (GHz): 0.884, 0.217, 0.195

37
C[P@](CCS(C)(=O)=O)[C@H]1CCC[C@@H](N)C1
H -0.091 -0.162 0.724
H 0.450 1.266 -2.349
C -0.314 -1.345 -1.061
H -2.801 4.955 -0.980
H 1.325 -3.532 2.951
C -2.261 4.191 -0.424
H -2.065 -1.770 0.113
H -2.938 3.397 -0.123
H 1.768 -1.460 1.707
H -1.755 4.635 0.428
C 0.547 -0.755 0.057
C 2.425 1.190 0.891
O -0.126 4.593 -1.846
H 0.181 2.805 0.294
H 1.591 2.443 -1.743
C -1.354 -2.318 -0.513
H 0.118 -4.545 2.553
H -0.810 -0.551 -1.624
H 1.600 1.496 1.535
H -0.543 -2.242 2.085
C -0.696 -3.417 0.312
S -1.059 3.545 -1.547
C 1.183 -1.877 0.883
H -0.974 1.581 -0.291
C 0.881 1.674 -1.433
H -1.451 -4.093 0.720
H 0.338 -1.871 -1.766
H -0.033 -4.015 -0.319
O -1.759 2.883 -2.611
C -0.217 2.305 -0.589
N 0.801 -3.903 2.169
C 0.133 -2.828 1.442
P 1.875 0.330 -0.640
H 3.006 2.070 0.614
H 1.872 -2.454 0.259
H -1.926 -2.752 -1.334
H 3.080 0.530 1.457

C[P@](CCS(C)(=O)=O)[C@@H]1CCC[C@H](N)C1, C10H22NO2PS

Vibrational wavenumbers, cm⁻¹: 20, 34, 48, 92, 104, 111, 158, 165, 173, 203, 206, 229, 260, 272, 278, 290, 312, 330, 338, 379, 392, 411, 457, 472, 478, 516, 530, 689, 693, 710, 738, 770, 817, 819, 854, 862, 880, 892, 904, 922, 944, 954, 969, 988, 995, 1047, 1049, 1075, 1096, 1105, 1114, 1142, 1154, 1172, 1200, 1222, 1234, 1281, 1286, 1295, 1300, 1318, 1323, 1331, 1346, 1352, 1363, 1372, 1381, 1383, 1413, 1432, 1451, 1464, 1465, 1470, 1473, 1480, 1489, 1490, 1496, 1509, 1657, 2935, 2990, 3019, 3021, 3023, 3025, 3027, 3045, 3062, 3062, 3069, 3070, 3072, 3082, 3097, 3112, 3125, 3127, 3168, 3176, 3490, 3576
Zero-point energy: 8.757 eV
Entropy at 298.15 K (vibrations below 60 cm^-1 counted as 60): 559.9 J/(mol K)
Rotational constants (GHz): 0.667, 0.285, 0.224

37
C[P@](CCS(C)(=O)=O)[C@@H]1CCC[C@H](N)C1
C 0.523 3.398 0.560
H -1.438 4.238 0.195
H -1.355 -0.030 0.177
H 2.234 2.189 1.079
H -3.440 2.850 -0.214
C -0.936 0.856 0.661
H 0.932 2.138 2.256
H 0.386 -4.881 -1.585
H -1.382 -5.082 -1.710
H 3.594 0.179 0.937
O -2.030 -2.361 -1.245
H -0.668 -4.553 -0.164
C -0.997 3.357 0.669
H 0.872 0.874 -0.508
S -0.797 -2.850 -1.797
H 1.460 -2.333 -1.449
C 1.148 2.154 1.184
H 2.911 -0.526 -0.536
C 2.980 -0.632 0.548
H -1.273 2.104 -1.034
H -0.545 -1.978 0.832
C 0.590 0.875 0.552
H 0.938 -2.911 0.859
P 1.340 -0.601 1.380
C 0.490 -1.986 0.489
O -0.589 -2.822 -3.216
H 0.811 3.457 -0.494
H 0.912 4.294 1.045
C 0.530 -1.949 -1.033
N -3.003 2.048 0.220
H 3.487 -1.568 0.783
H -1.233 0.820 1.714
H 0.373 -0.944 -1.430
H -1.301 3.370 1.719
H -3.387 1.225 -0.229
C -0.579 -4.514 -1.246
C -1.556 2.096 0.030